Computed conformers (gas phase, atoms numbered as in the SMILES, hydrogens last, from a machine-learned potential, ±0.1 kcal/mol)

**CCC[Si](C)(C)COc1nnc(/C(O)=C(\NC)SCB(O)O)o1**

conformer: shape | relative energy (kcal/mol)
1: C1-C2-C3-Si4 171°; C2-C3-Si4-C5 171°; C3-Si4-C7-O8 -62°; Si4-C7-O8-C9 94°; C7-O8-C9-N10 6°; hydrogen bond N16-H···N11 2.07 Å | 0.00
2: C1-C2-C3-Si4 -180°; C2-C3-Si4-C5 61°; C3-Si4-C7-O8 -48°; Si4-C7-O8-C9 90°; C7-O8-C9-N10 8°; hydrogen bond O14-H···N11 2.06 Å | 4.55
3: C1-C2-C3-Si4 79°; C2-C3-Si4-C5 -57°; C3-Si4-C7-O8 57°; Si4-C7-O8-C9 -178°; C7-O8-C9-N10 1°; hydrogen bond N16-H···N11 1.99 Å | 5.08
4: C1-C2-C3-Si4 -63°; C2-C3-Si4-C5 86°; C3-Si4-C7-O8 -60°; Si4-C7-O8-C9 -177°; C7-O8-C9-N10 175°; hydrogen bond N16-H···N11 2.01 Å | 9.04

**OCC1CCN(C(F)(F)F)CC1**

1: H13-O1-C2-C3 -180°; O1-C2-C3-C4 176°; C5-N6-C7-F8 176°; C2 on C3 equatorial; C7 on N6 equatorial | 0.00
2: H13-O1-C2-C3 74°; O1-C2-C3-C4 175°; C5-N6-C7-F8 176°; C2 on C3 equatorial; C7 on N6 equatorial | 0.46
3: H13-O1-C2-C3 -180°; O1-C2-C3-C4 -62°; C5-N6-C7-F8 176°; C2 on C3 equatorial; C7 on N6 equatorial | 0.52
4: H13-O1-C2-C3 178°; O1-C2-C3-C4 -60°; C5-N6-C7-F8 -64°; C2 on C3 axial; C7 on N6 equatorial | 1.71
5: H13-O1-C2-C3 -74°; O1-C2-C3-C4 -173°; C5-N6-C7-F8 -64°; C2 on C3 axial; C7 on N6 equatorial | 2.53

**CC1([N+](=O)[O-])CCNCC1**

1: C1-C2-N3-O4 89°; C1 on C2 equatorial; N3 on C2 axial | 0.00
2: C1-C2-N3-O4 89°; C1 on C2 equatorial; N3 on C2 axial | 0.98
3: C1-C2-N3-O4 89°; C1 on C2 axial; N3 on C2 equatorial | 1.96
4: C1-C2-N3-O4 81° | 5.59
5: C1-C2-N3-O4 -80° | 6.02

**O=S(=O)(c1ncnc2ccccc12)[C@@]1(F)[C@@H](S)CCN[C@@H]1F**

1: O1-S2-C4-N5 9°; O1-S2-C14-F15 -147°; C14-C16-S17-H29 73°; S2 on C14 axial; F15 on C14 equatorial; S17 on C16 equatorial; F22 on C21 axial | 0.00
2: O1-S2-C4-N5 7°; O1-S2-C14-F15 -153°; C14-C16-S17-H29 -72°; S2 on C14 axial; F15 on C14 equatorial; S17 on C16 equatorial; F22 on C21 axial | 2.47
3: O1-S2-C4-N5 -24°; O1-S2-C14-F15 146°; C14-C16-S17-H29 75°; S2 on C14 axial; F15 on C14 equatorial; S17 on C16 equatorial; F22 on C21 axial; hydrogen bond N20-H···O1 2.23 Å | 3.39
4: O1-S2-C4-N5 140°; O1-S2-C14-F15 80°; C14-C16-S17-H29 75°; S2 on C14 axial; F15 on C14 equatorial; S17 on C16 equatorial; F22 on C21 axial | 3.49
5: O1-S2-C4-N5 -12°; O1-S2-C14-F15 156°; C14-C16-S17-H29 -67°; S2 on C14 equatorial; F15 on C14 axial; S17 on C16 axial; F22 on C21 equatorial | 4.83

**O=S(=O)(c1ncnc2ccccc12)[C@@]1(F)[C@H](F)NCC[C@@H]1S**

1: O1-S2-C4-N5 31°; O1-S2-C14-F15 -158°; C20-C21-S22-H35 -74°; S2 on C14 axial; F15 on C14 equatorial; F17 on C16 axial; S22 on C21 axial | 0.00
2: O1-S2-C4-N5 157°; O1-S2-C14-F15 71°; C20-C21-S22-H35 -177°; S2 on C14 axial; F15 on C14 equatorial; F17 on C16 axial; S22 on C21 axial | 1.02
3: O1-S2-C4-N5 107°; O1-S2-C14-F15 -171°; C20-C21-S22-H35 -177°; S2 on C14 axial; F15 on C14 equatorial; F17 on C16 axial; S22 on C21 axial | 1.82
4: O1-S2-C4-N5 6°; O1-S2-C14-F15 -178°; C20-C21-S22-H35 176°; S2 on C14 equatorial; F15 on C14 axial; F17 on C16 equatorial; S22 on C21 equatorial | 2.30
5: O1-S2-C4-N5 -20°; O1-S2-C14-F15 175°; C20-C21-S22-H35 -173°; S2 on C14 axial; F15 on C14 equatorial; F17 on C16 axial; S22 on C21 axial | 2.31

**O=S(=O)(c1ncnc2ccccc12)[C@@]1(F)[C@H](S)CCN[C@H]1F**

1: O1-S2-C4-N5 141°; O1-S2-C14-F15 79°; C14-C16-S17-H29 73°; S2 on C14 equatorial; F15 on C14 axial; S17 on C16 equatorial; F22 on C21 axial | 0.00
2: O1-S2-C4-N5 -13°; O1-S2-C14-F15 169°; C14-C16-S17-H29 62°; S2 on C14 axial; F15 on C14 equatorial; S17 on C16 axial; F22 on C21 equatorial; hydrogen bond N20-H···O1 2.23 Å | 0.50
3: O1-S2-C4-N5 -47°; O1-S2-C14-F15 -59°; C14-C16-S17-H29 67°; S2 on C14 equatorial; F15 on C14 axial; S17 on C16 equatorial; F22 on C21 axial | 0.95
4: O1-S2-C4-N5 136°; O1-S2-C14-F15 72°; C14-C16-S17-H29 -72°; S2 on C14 equatorial; F15 on C14 axial; S17 on C16 equatorial; F22 on C21 axial | 1.58
5: O1-S2-C4-N5 -13°; O1-S2-C14-F15 167°; C14-C16-S17-H29 -86°; S2 on C14 axial; F15 on C14 equatorial; S17 on C16 axial; F22 on C21 equatorial; hydrogen bond N20-H···O1 2.20 Å | 2.24